## Conformers of C#C[C@H]1C[C@H](C(C)C)CO1 (calculated, isolated molecules, atoms numbered as in the SMILES, hydrogens last, from a machine-learned potential, ±0.4 kJ/mol)

conformer	shape	ΔE (kJ/mol)
1	C4-C5-C6-C7 58°	0.0
2	C4-C5-C6-C7 -60°	4.1
3	C4-C5-C6-C7 -60°	4.2
4	C4-C5-C6-C7 170°	4.8
5	C4-C5-C6-C7 59°	8.2